Torsional energies of Cc1ccc(-c2ccccc2)s1, calculated (isolated molecules, the rest relaxed at each angle, atoms numbered as in the SMILES, hydrogens last, machine-learned potential, ±0.1 kcal/mol)

{"c4_c5_c6_c7_angle_degrees": -150, "torsional_energy_kcal_per_mol": 0.0}
{"c4_c5_c6_c7_angle_degrees": -120, "torsional_energy_kcal_per_mol": 1.2}
{"c4_c5_c6_c7_angle_degrees": -90, "torsional_energy_kcal_per_mol": 2.5}
{"c4_c5_c6_c7_angle_degrees": -60, "torsional_energy_kcal_per_mol": 1.2}
{"c4_c5_c6_c7_angle_degrees": -30, "torsional_energy_kcal_per_mol": 0.0}
{"c4_c5_c6_c7_angle_degrees": 0, "torsional_energy_kcal_per_mol": 0.2}
{"c4_c5_c6_c7_angle_degrees": 30, "torsional_energy_kcal_per_mol": 0.0}
{"c4_c5_c6_c7_angle_degrees": 60, "torsional_energy_kcal_per_mol": 1.2}
{"c4_c5_c6_c7_angle_degrees": 90, "torsional_energy_kcal_per_mol": 2.5}
{"c4_c5_c6_c7_angle_degrees": 120, "torsional_energy_kcal_per_mol": 1.2}
{"c4_c5_c6_c7_angle_degrees": 150, "torsional_energy_kcal_per_mol": 0.0}
{"c4_c5_c6_c7_angle_degrees": 180, "torsional_energy_kcal_per_mol": 0.2}